## Bond lengths and angles, calculated (isolated molecules, atoms numbered as in the SMILES, hydrogens last)

### CNC(F)(F)c1ccccc1S(=O)(=O)c1cccc2ccccc12

bond	length (Å)
C1-N2	1.461
N2-C3	1.396
C3-F4	1.384
C3-F5	1.362
C3-C6	1.518
C6:C7	1.392
C7:C8	1.389
C8:C9	1.385
C9:C10	1.388
C10:C11	1.394
C11-S12	1.793
S12=O13	1.433
S12=O14	1.438
S12-C15	1.769
C15:C16	1.372
C16:C17	1.408
C17:C18	1.368
C18:C19	1.416
C19:C20	1.416
C20:C21	1.369
C21:C22	1.410
C22:C23	1.372
C23:C24	1.418
C11:C6	1.407
C24:C15	1.428
C24:C19	1.422
C1-H25	1.092
C1-H26	1.086
C1-H27	1.086
N2-H28	1.012
C7-H29	1.078
C8-H30	1.080
C9-H31	1.080
C10-H32	1.079
C16-H33	1.079
C17-H34	1.080
C18-H35	1.082
C20-H36	1.082
C21-H37	1.081
C22-H38	1.081
C23-H39	1.077

angle	value (degrees)
C1-N2-C3	115.1
N2-C3-F4	113.6
N2-C3-F5	108.7
N2-C3-C6	112.6
F4-C3-F5	103.0
F4-C3-C6	108.8
F5-C3-C6	109.7
C3-C6-C7	116.4
C3-C6-C11	125.2
C7-C6-C11	118.4
C6-C7-C8	121.5
C7-C8-C9	119.9
C8-C9-C10	119.5
C9-C10-C11	121.0

### CNC(F)(F)c1nc(N)c[nH]1

bond	length (Å)
C1-N2	1.456
N2-C3	1.387
C3-F4	1.371
C3-F5	1.386
C3-C6	1.491
C6:N7	1.315
N7:C8	1.369
C8-N9	1.394
C8:C10	1.373
C10:N11	1.382
N11:C6	1.343
C1-H12	1.086
C1-H13	1.087
C1-H14	1.090
N2-H15	1.010
N9-H16	1.007
N9-H17	1.008
C10-H18	1.073
N11-H19	1.004

angle	value (degrees)
C1-N2-C3	116.6
N2-C3-F4	111.0
N2-C3-F5	113.2
N2-C3-C6	111.5
F4-C3-F5	102.6
F4-C3-C6	109.1
F5-C3-C6	109.1
C3-C6-N7	124.5
C3-C6-N11	123.1
N7-C6-N11	112.3
C6-N7-C8	105.1
N7-C8-N9	120.2
N7-C8-C10	110.5
N9-C8-C10	129.2

### CN[C@H](N(N)CCO)[P@](C)c1ncco1

bond	length (Å)
C1-N2	1.460
N2-C3	1.458
C3-N4	1.450
N4-N5	1.422
N4-C6	1.462
C6-C7	1.514
C7-O8	1.410
C3-P9	1.871
P9-C10	1.841
P9-C11	1.823
C11:N12	1.297
N12:C13	1.390
C13:C14	1.347
C14:O15	1.368
O15:C11	1.361
C1-H16	1.087
C1-H17	1.096
C1-H18	1.088
N2-H19	1.010
C3-H20	1.098
N5-H21	1.018
N5-H22	1.012
C6-H23	1.095
C6-H24	1.091
C7-H25	1.091
C7-H26	1.095
O8-H27	0.970
C10-H28	1.089
C10-H29	1.090
C10-H30	1.088
C13-H31	1.074
C14-H32	1.073

angle	value (degrees)
C1-N2-C3	113.6
N2-C3-N4	113.9
N2-C3-P9	108.4
N4-C3-P9	106.2
C3-N4-N5	114.2
C3-N4-C6	117.4
N5-N4-C6	110.3
N4-C6-C7	109.5
C6-C7-O8	111.6
C3-P9-C10	101.5
C3-P9-C11	97.6
C10-P9-C11	97.7
P9-C11-N12	129.2
P9-C11-O15	117.3

### CN/C(N)=C(/C#Cc1ccc2ccccc2c1)n1cnc(C)c1C

bond	length (Å)
C1-N2	1.457
N2-C3	1.372
C3-N4	1.377
C3=C5	1.367
C5-C6	1.412
C6#C7	1.216
C7-C8	1.424
C8:C9	1.424
C9:C10	1.367
C10:C11	1.418
C11:C12	1.415
C12:C13	1.372
C13:C14	1.413
C14:C15	1.371
C15:C16	1.418
C16:C17	1.414
C5-N18	1.421
N18:C19	1.364
C19:N20	1.308
N20:C21	1.384
C21-C22	1.489
C21:C23	1.370
C23-C24	1.487
C17:C8	1.380
C23:N18	1.388
C16:C11	1.419
C1-H25	1.087
C1-H26	1.092
C1-H27	1.086
N2-H28	1.008
N4-H29	1.009
N4-H30	1.007
C9-H31	1.080
C10-H32	1.082
C12-H33	1.082
C13-H34	1.081
C14-H35	1.081
C15-H36	1.082
C17-H37	1.082
C19-H38	1.077
C22-H39	1.089
C22-H40	1.089
C22-H41	1.088
C24-H42	1.087
C24-H43	1.091
C24-H44	1.091

angle	value (degrees)
C1-N2-C3	120.0
N2-C3-N4	116.1
N2-C3-C5	122.1
N4-C3-C5	121.8
C3-C5-C6	122.0
C3-C5-N18	118.5
C6-C5-N18	119.5
C5-C6-C7	179.1
C6-C7-C8	177.4
C7-C8-C9	119.2
C7-C8-C17	121.5
C9-C8-C17	119.3
C8-C9-C10	120.5
C9-C10-C11	121.0

### CN/C(N)=C(\OC(=O)c1ncsn1)C(F)F

bond	length (Å)
C1-N2	1.458
N2-C3	1.379
C3-N4	1.385
C3=C5	1.352
C5-O6	1.409
O6-C7	1.346
C7=O8	1.197
C7-C9	1.496
C9:N10	1.363
N10:C11	1.306
C11:S12	1.707
S12:N13	1.640
C5-C14	1.479
C14-F15	1.373
C14-F16	1.368
N13:C9	1.317
C1-H17	1.086
C1-H18	1.086
C1-H19	1.092
N2-H20	1.008
N4-H21	1.006
N4-H22	1.008
C11-H23	1.079
C14-H24	1.086

angle	value (degrees)
C1-N2-C3	119.1
N2-C3-N4	114.7
N2-C3-C5	121.5
N4-C3-C5	123.8
C3-C5-O6	115.8
C3-C5-C14	127.4
O6-C5-C14	115.8
C5-O6-C7	116.6
O6-C7-O8	125.8
O6-C7-C9	110.2
O8-C7-C9	123.9
C7-C9-N10	119.6
C7-C9-N13	120.3
N10-C9-N13	120.0